Computed geometry (gas phase, Å, at the energy minimum):

40
C17H19NOS2
H -0.233 0.276 4.408
C 3.009 -2.546 0.486
H -1.257 2.439 -0.492
C -2.269 2.113 -0.733
H 3.503 -2.758 -0.452
H -3.620 0.568 -0.047
H -0.918 -0.958 3.331
C 1.664 -1.090 1.834
H -1.230 3.526 -2.777
C -1.745 -0.204 -0.816
C -2.553 0.803 -0.001
H 0.433 1.981 -4.215
H 3.595 -4.388 1.400
C 3.057 -3.460 1.529
C 1.716 -2.002 2.889
C -2.350 1.738 -2.222
C 1.026 -1.502 4.129
H -3.378 1.870 -2.564
C 0.002 -0.471 3.654
H -2.820 -0.353 -2.698
C 2.232 -0.391 -0.442
S 0.744 0.359 2.210
H -2.024 -1.242 -0.636
N 0.702 2.009 -2.108
H 1.013 2.977 -2.160
C 2.097 0.426 -1.319
H -2.960 2.916 -0.477
H 2.457 -3.904 3.549
S -0.591 0.006 -3.402
C 2.311 -1.338 0.620
H -0.687 -0.093 -0.579
C -1.413 2.515 -3.154
C 2.412 -3.192 2.736
H -1.849 2.606 -4.147
H 1.762 -1.020 4.778
C -0.109 1.736 -3.299
H 0.550 -2.302 4.694
O 1.976 1.301 -2.280
C -1.999 0.220 -2.270
H -2.254 0.829 1.046
SMILES: C(#Cc1cccc2c1SCC2)ON[C@@H]1C[C@@H]2CCC[C@@H]2S1

27
C7H15N3OS
H 3.061 1.015 -2.325
N 2.341 0.901 -3.030
H 0.846 -1.901 0.779
H -1.440 1.303 3.482
H -1.614 -0.059 4.609
C 0.343 0.231 -1.933
C 1.034 -0.331 -0.695
H 0.226 -2.324 -0.816
H 2.043 -0.645 -0.964
C -0.986 0.381 3.838
H -1.603 -2.107 0.705
H 2.584 1.485 -3.817
C -0.780 -0.641 2.747
C -1.050 0.738 -1.601
S -2.141 -0.558 -0.964
N -1.121 -0.239 1.490
H 1.176 2.081 -1.872
H -0.021 0.607 4.285
H -1.688 0.584 1.388
H 1.125 0.468 0.050
C -1.115 -1.186 0.381
H -0.991 1.560 -0.883
O -0.320 -1.747 2.971
N 1.064 1.338 -2.557
C 0.300 -1.518 -0.083
H -1.537 1.115 -2.499
H 0.265 -0.551 -2.690
SMILES: CC(=O)N[C@@H]1CC[C@H](NN)CS1

23
C7H13NOS
N 1.071 1.222 0.162
C -0.551 -2.043 0.989
H -3.313 -1.177 -1.311
H 1.419 -1.449 0.319
H 2.461 1.644 -1.322
C -0.998 -0.143 -0.419
C 0.562 2.586 0.216
H -0.445 0.665 1.443
H -0.227 2.779 -0.519
H 0.168 2.786 1.212
H -1.209 -1.839 1.836
H 1.129 -1.053 2.009
C -1.257 -1.642 -0.306
H 2.066 -0.062 -1.166
H -0.287 -3.097 1.014
C 0.663 -1.110 1.029
C 0.096 0.241 0.589
H 1.386 3.274 0.033
C 1.647 0.943 -1.144
H -0.749 -2.105 -1.157
O -1.545 0.600 -1.195
S -3.012 -2.060 -0.349
H 0.922 1.042 -1.962
SMILES: CN(C)[C@@H]1CC[C@@H](S)C1=O

40
C12H21F2N3O2
C -0.323 2.040 -0.816
H 0.765 2.890 2.611
H 2.216 -2.069 -1.444
C -1.578 2.860 -0.890
H -2.160 2.279 1.938
H -1.315 0.208 -1.072
C 1.037 3.446 1.707
F -1.863 -1.058 -2.738
O 0.837 -0.015 2.331
C 0.576 -3.544 -1.399
C -0.532 -2.463 -1.395
H -2.511 2.326 -0.999
H 0.318 -4.383 -0.757
H -0.353 -2.938 1.161
H 0.067 -1.308 -3.167
H 1.571 4.346 2.001
H 1.754 -1.843 2.022
H 2.137 -2.911 0.104
H 1.712 2.826 1.118
H -1.135 -1.359 1.157
H 0.854 -3.929 -2.376
N -0.406 0.620 -0.955
H -1.509 3.815 -1.385
C 0.756 -1.423 2.167
H 0.368 -1.814 3.106
H -1.502 -2.774 -1.007
F -1.067 -2.872 -3.640
H 1.401 0.318 1.621
C -0.868 2.689 0.427
C 0.618 -0.160 -0.572
C -0.173 -1.865 1.041
C 0.347 -1.640 -0.389
C -0.769 -1.879 -2.760
N -0.101 3.816 0.873
N -1.506 1.787 1.345
C 1.547 -2.549 -0.734
O 1.730 0.295 -0.302
H -0.701 4.470 1.359
H 0.584 2.466 -1.216
H -0.827 1.303 1.925
SMILES: CN[C@@]1(N)C[C@@H]1NC(=O)[C@]1(CCO)CC[C@@H]1C(F)F

26
C12H11NO2
H 1.240 2.247 1.814
H 1.637 -0.688 -0.973
O -4.890 -2.293 -0.382
H -2.919 -1.996 -1.698
C 4.409 -0.472 -1.580
C 3.065 1.452 -0.321
N -4.306 -1.763 0.553
H 3.095 2.362 -0.925
C 0.940 2.246 0.764
C 1.045 -0.004 -0.376
O -4.786 -1.588 1.664
C -0.950 -0.259 1.138
C -2.355 -1.508 -0.920
C 1.622 1.142 0.011
H -2.728 -0.573 2.321
C -2.249 -0.692 1.362
H 3.587 1.698 0.609
H 1.233 3.212 0.350
H -0.142 2.168 0.719
C -2.933 -1.303 0.324
C 3.800 0.397 -1.010
H -0.584 -1.233 -2.083
H 4.953 -1.234 -2.080
H -0.395 0.189 1.950
C -1.053 -1.077 -1.122
C -0.336 -0.430 -0.108
SMILES: C#CC/C(C)=C/c1ccc([N+](=O)[O-])cc1

26
C12H11NO2
H -1.338 -1.992 3.329
C -2.502 0.144 1.739
H -0.747 1.200 1.301
C 2.018 -0.218 -0.881
C 0.582 -1.085 0.935
C 1.122 1.002 -2.718
H 3.205 0.570 -2.503
O 2.468 1.811 -4.404
C -0.228 -0.786 1.961
C -1.097 0.450 2.010
C -0.349 0.199 -1.020
H 2.864 -0.651 -0.363
H 1.220 -1.956 1.041
C 0.739 -0.345 -0.326
C -3.650 -0.135 1.499
C -0.309 -1.662 3.173
H -0.993 1.296 -2.763
H -1.352 0.065 -0.640
H -4.665 -0.369 1.294
C 2.223 0.460 -2.072
O 0.337 2.170 -4.543
C -0.163 0.878 -2.216
H -0.011 -1.110 4.067
H 0.326 -2.539 3.076
N 1.324 1.715 -3.984
H -1.022 0.888 3.008
SMILES: C#CC/C(C)=C\c1ccc([N+](=O)[O-])cc1